Isomers of C6H15NOSi, calculated (gas phase, 298.15 K, machine-learned potential, ±0.19 kcal/mol):

isomer,relative enthalpy (kcal/mol)
CN(/C=C\[SiH3])CCCO,3.4
CN(/C=C/[SiH3])CCCO,0.0